**Geometry, calculated (gas phase, Å, at the energy minimum)**

47
C18H27NS
C -0.71 1.04 2.45
H -0.01 -3.55 2.77
H 2.96 0.38 1.46
C -0.99 -0.45 -3.55
C -0.41 -1.44 2.60
C 1.99 0.25 1.93
H 0.49 3.95 -2.76
H -1.86 0.16 -3.80
H 2.40 1.57 3.58
H 0.12 2.02 4.02
C -1.38 0.07 -1.11
H 1.15 -0.99 0.39
H -0.81 1.88 1.75
C -0.30 1.11 -1.06
H -1.44 -1.57 2.95
H 0.17 -1.16 3.48
H 1.66 2.36 2.19
C -0.40 2.18 -1.95
C 1.65 1.45 2.80
C 0.09 -2.76 2.03
H -2.23 -2.76 -2.94
H -2.50 -2.49 -1.22
H -0.92 -1.25 -4.29
H -0.10 0.16 -3.63
C 1.74 3.01 -1.28
C -1.14 -1.07 -2.16
C -2.36 -1.99 -2.18
C 0.91 -0.05 0.88
H -2.29 0.57 -1.45
H 2.54 3.73 -1.37
H 1.15 -2.71 1.75
H 2.71 1.93 0.26
C 0.11 -1.89 -1.86
C -0.42 -0.24 1.64
H 0.23 -2.66 -2.62
H -1.28 2.25 -2.57
H 1.00 -1.27 -1.86
C 0.60 3.13 -2.07
C 1.83 1.98 -0.36
H 2.09 -0.63 2.58
H 0.03 -2.39 -0.89
H -3.27 -1.43 -2.41
N 0.35 1.24 3.43
H -1.66 0.92 2.97
C 0.81 1.02 -0.20
H -0.48 -3.05 1.15
S -1.84 -0.56 0.54

Structure: CC[C@@]12CNCC[C@@H]1c1ccccc1[C@@H](C(C)(C)C)S2

47
C18H27NS
C -1.34 -0.58 3.41
C 1.20 -1.02 -2.69
N 2.48 -1.33 -2.09
C 0.24 -0.34 -1.71
C 0.95 -0.91 2.52
H 4.15 -0.40 -1.26
H 1.57 -1.43 1.80
H -2.67 -0.57 -3.66
H -0.19 -3.21 1.52
H -0.71 4.80 0.70
C -1.74 -0.96 -3.25
C -0.77 3.72 0.71
H 0.83 3.46 -0.69
H -0.53 -3.10 3.24
C 0.06 1.57 -0.08
H 1.21 -1.27 3.52
H 1.09 1.58 -1.90
H -1.14 -1.32 -4.09
C -1.80 1.68 1.43
H -2.59 1.18 1.98
H -1.84 -2.90 2.08
H -1.12 0.48 3.56
H -1.98 -1.81 -2.61
C 0.95 0.87 -1.08
C 3.17 -0.12 -1.64
C -1.76 3.06 1.44
H 3.32 0.60 -2.46
H 2.27 -0.14 0.30
S -0.15 -1.57 -0.43
H 0.76 -1.95 -3.06
C 2.34 0.53 -0.55
C -1.02 0.12 -2.47
H 1.29 -0.34 -3.55
H -2.06 -0.84 0.80
H 2.82 1.45 -0.21
H -1.09 -1.11 4.33
C -0.79 -2.69 2.27
C -0.99 -0.61 0.87
H -2.41 -0.69 3.25
H -2.49 3.63 2.00
H -1.71 0.57 -1.75
C -0.87 0.90 0.73
H 3.06 -1.84 -2.74
C -0.53 -1.18 2.26
H 1.17 0.15 2.48
C 0.10 2.96 -0.06
H -0.71 0.92 -3.15

Structure: CC[C@@]12CNCC[C@@H]1c1ccccc1[C@H](C(C)(C)C)S2

23
C11H8ClNO2
H -0.28 -0.71 1.30
H 0.35 2.91 1.15
H -1.31 2.91 -0.77
H 2.21 -1.81 -1.82
C 2.23 0.02 0.82
C -2.59 1.23 -1.12
C -0.63 1.17 0.31
C 0.53 1.88 0.88
O 2.89 -0.65 1.56
C 1.75 1.38 1.13
H -3.25 1.76 -1.78
C 1.31 -2.68 -0.13
N 0.54 -3.41 0.33
C -0.91 -0.16 0.61
O 1.88 -0.39 -0.43
Cl -4.19 -0.90 -1.53
C -1.50 1.87 -0.54
H 3.26 -1.94 -0.37
C -2.00 -0.81 0.04
C 2.26 -1.72 -0.73
H 2.47 1.99 1.65
H -2.20 -1.84 0.27
C -2.83 -0.10 -0.82

Structure: N#CCOC(=O)/C=C\c1ccc(Cl)cc1